Reaction energies, calculated (isolated molecules, 298.15 K, machine-learned potential, ±0.7 kcal/mol):

| reaction | type | ΔH (kcal/mol) | Gibbs energy of reaction (kcal/mol) |
| --- | --- | --- | --- |
| CS(=O)(=O)C1CCCC(C(N)=O)C1 + ClCl = CS(=O)(=O)C1CCC(Cl)C(C(N)=O)C1 + Cl | chlorination of a saturated carbon | -30.9 | -30.2 |
| CS(=O)(=O)C1CCCC(C2CC2)C1 + ClCl = CS(=O)(=O)C1CCCC(C2(Cl)CC2)C1 + Cl | chlorination of a saturated carbon | -30.3 | -29.2 |
| CS(=O)(=O)C1CCCC(C=O)C1 + CO = COC(O)C1CCCC(S(C)(=O)=O)C1 | addition of methanol to the carbonyl group | -11.9 | 0.8 |
| CS(=O)(=O)C1CCCC(CO)C1 = CS(=O)(=O)C1CCCC(C=O)C1 + [H][H] | loss of hydrogen from the alcohol | 17.1 | 8.6 |
| CS(=O)(=O)C1CCCC(F)C1 + ClCl = CS(=O)(=O)C1CCCC(F)C1Cl + Cl | chlorination of a saturated carbon | -26.4 | -25.4 |
| CS(=O)(=O)C1CCCC(N)C1 + ClCl = NC1CCCC(S(=O)(=O)CCl)C1 + Cl | chlorination of a saturated carbon | -23.2 | -22.7 |
| CS(=O)(=O)C1CCCC(N=[N+]=[N-])C1 + C#C = CS(=O)(=O)C1CCCC(n2ccnn2)C1 | addition of acetylene to the azide | -65.0 | -52.4 |
| CS(=O)(=O)C1CCCC(O)C1 = CS(=O)(=O)C1CC=CCC1 + O | loss of water | 10.9 | -0.7 |
| CS(=O)(=O)C1CCCC(S(C)(=O)=O)C1 + ClCl = CS(=O)(=O)C1CCCC(S(C)(=O)=O)C1Cl + Cl | chlorination of a saturated carbon | -24.8 | -23.9 |
| CS(=O)(=O)C1CCCC(S)C1 + ClCl = CS(=O)(=O)C1CC(S)CC(Cl)C1 + Cl | chlorination of a saturated carbon | -30.8 | -30.1 |
| CS(=O)(=O)OC1CCCC(N)C1 + ClCl = CS(=O)(=O)OC1CCCC(N)C1Cl + Cl | chlorination of a saturated carbon | -31.5 | -30.8 |
| CSC1CCCC(Br)C1 + Cl = CSC1CCCC(Cl)C1 + Br | exchange of bromine for chlorine | 1.9 | 1.8 |